Acidities (calculated, gas phase, 298.15 K, ±2 kJ/mol)

COc1cnc(S)cn1

ion formed,atom,deprotonation enthalpy (kJ/mol)
COc1cnc([S-])cn1,S,1407

C=CCNC(=O)OCC

ion formed,atom,deprotonation enthalpy (kJ/mol)
C=CC[N-]C(=O)OCC,N,1500